## Effects of one substituent (computed, gas phase, 298.15 K, machine-learned potential, ±1.9 kJ/mol)

### Bond dissociation enthalpy

substituent: molecule | product | bond dissociation enthalpy (kJ/mol)
ethyl: CCCC(O)COS(C)(=O)=O | CCCC(O)[CH]OS(C)(=O)=O + [H] | 423
amino: CS(=O)(=O)OCC(O)CN | CS(=O)(=O)O[CH]C(O)CN + [H] | 424
methoxy: COCC(O)COS(C)(=O)=O | COCC(O)[CH]OS(C)(=O)=O + [H] | 425
ethynyl: C#CCC(O)COS(C)(=O)=O | C#CCC(O)[CH]OS(C)(=O)=O + [H] | 425
chloro: CS(=O)(=O)OCC(O)CCl | CS(=O)(=O)O[CH]C(O)CCl + [H] | 427

chloro: N#CCNC(=S)NCl | N#CCNC(=S)[N]Cl + [H] | 375
4-nitrophenyl: N#CCNC(=S)Nc1ccc([N+](=O)[O-])cc1 | N#CCNC(=S)[N]c1ccc([N+](=O)[O-])cc1 + [H] | 381
H: N#CCNC(N)=S | N#CCNC([NH])=S + [H] | 405
benzyl: N#CCNC(=S)NCc1ccccc1 | N#CCNC(=S)[N]Cc1ccccc1 + [H] | 410
2-hydroxyethyl: N#CCNC(=S)NCCO | N#CCNC(=S)[N]CCO + [H] | 412

### Hydrogenation of the C=N bond with [H][H]

substituent: molecule | product | reaction enthalpy (kJ/mol)
chloro: COC(=N)CCl | COC(N)CCl | -58
2-oxopropyl: COC(=N)CCC(C)=O | COC(N)CCC(C)=O | -56
vinyl: C=CCC(=N)OC | C=CCC(N)OC | -54
ethynyl: C#CCC(=N)OC | C#CCC(N)OC | -53
cyclopropyl: COC(=N)CC1CC1 | COC(N)CC1CC1 | -52